Reaction thermochemistry, computed (isolated molecules, 298.15 K, ±4 kJ/mol)

reaction: heat of reaction (kJ/mol)
- N#Cc1ccc(COC(=S)CB(O)O)cc1 + water (O) -> NC(=O)c1ccc(COC(=S)CB(O)O)cc1: -74.8
- N#Cc1ccc(COC(=S)CBr)cc1 + nitric acid (O[N+](=O)[O-]) -> N#Cc1ccc(COC(=S)CBr)c([N+](=O)[O-])c1 + water (O): -109.9
- NC(=O)COC(=S)Cc1ccc(N)cc1 + water (O) -> ammonia (N) + Nc1ccc(CC(=S)OCC(=O)O)cc1: 23.4